## Computed bonds broken and formed (isolated molecules, 298.15 K, bond dissociation enthalpies in kcal/mol, machine-learned potential, ±0.5 kcal/mol)

C=CCCCC#N + bromine (BrBr) → C=CBr + N#CCCCBr
Broken: C-C in C=CCCCC#N 101.2, Br-Br in bromine (BrBr) 46.0
Formed: C-Br in C=CBr 79.8, C-Br in N#CCCCBr 71.4
ΔH = 147.2 - 151.2 = -4.0 kcal/mol

CC(=O)ON=CC(=O)O + hydrogen sulfide (S) → CC(=O)S + O=C(O)C=NO
Broken: C-O in CC(=O)ON=CC(=O)O 70.9, S-H in hydrogen sulfide (S) 90.9
Formed: C-S in CC(=O)S 74.1, O-H in O=C(O)C=NO 83.0
ΔH = 161.8 - 157.1 = 4.7 kcal/mol

C=CCC(=NC)OC + water (O) → C=CCC(O)=NC + methanol (CO)
Broken: C-O in C=CCC(=NC)OC 96.0, O-H in water (O) 118.6
Formed: C-O in C=CCC(O)=NC 105.8, O-H in methanol (CO) 104.7
ΔH = 214.6 - 210.5 = 4.1 kcal/mol

CC(=O)CN=CC(C)C + hydrogen ([H][H]) → CC(C)C=NCC=O + methane (C)
Broken: C-C in CC(=O)CN=CC(C)C 85.6, H-H in hydrogen ([H][H]) 104.1
Formed: C-H in CC(C)C=NCC=O 89.9, C-H in methane (C) 104.7
ΔH = 189.7 - 194.6 = -4.9 kcal/mol